**Calculated reaction thermochemistry (gas phase, 298.15 K, ±0.04 eV)**

reaction                                                                                                                       type                                             reaction enthalpy (eV)
O=C(OCC(F)(F)F)c1cccc(C(F)(F)F)c1 + methane (C) = Cc1cccc(C(=O)OCC(F)(F)F)c1 + fluoroform (FC(F)F)                             exchange of groups with methane                  0.173
O=C(OCC(F)(F)F)c1cccc(C(F)(F)F)c1 + nitric acid (O[N+](=O)[O-]) = O=C(OCC(F)(F)F)c1ccc([N+](=O)[O-])c(C(F)(F)F)c1 + water (O)  nitration of the aromatic ring with nitric acid  -0.888
O=C(OCC(F)(F)F)c1cccc(C(F)(F)F)c1 + methane (C) = CC(F)(F)F + COC(=O)c1cccc(C(F)(F)F)c1                                        exchange of groups with methane                  -0.074
O=C(OCC(F)(F)F)c1cccc(C(F)(F)F)c1 + water (O) = O=C(O)c1cccc(C(F)(F)F)c1 + OCC(F)(F)F                                          hydrolysis of the C(=O)-O bond                   0.073
O=C(OCC(F)(F)F)c1cccc(C(F)(F)F)c1 + chlorine (ClCl) = O=C(OC(Cl)C(F)(F)F)c1cccc(C(F)(F)F)c1 + hydrogen chloride (Cl)           chlorination of a saturated carbon               -1.102
O=C(OCC(F)(F)F)c1cccc(C(F)(F)F)c1 + chlorine (ClCl) = O=C(OCC(F)(F)F)c1cc(C(F)(F)F)ccc1Cl + hydrogen chloride (Cl)             chlorination of the aromatic ring                -1.007
O=C(OCC(F)(F)F)c1cccc(C(F)(F)F)c1 + nitric acid (O[N+](=O)[O-]) = O=C(OCC(F)(F)F)c1cc([N+](=O)[O-])cc(C(F)(F)F)c1 + water (O)  nitration of the aromatic ring with nitric acid  -1.163
O=C(OCC(F)(F)F)c1cccc(C(F)(F)F)c1 + chlorine (ClCl) = O=C(OCC(F)(F)F)c1ccc(Cl)c(C(F)(F)F)c1 + hydrogen chloride (Cl)           chlorination of the aromatic ring                -1.122
C#CC(C)CCC(N)=O + chlorine (ClCl) = C#CC(C)CC(Cl)C(N)=O + hydrogen chloride (Cl)                                               chlorination of a saturated carbon               -1.252
C#CC(C)CCC(N)=O + water (O) = C#CC(C)CCC(=O)O + ammonia (N)                                                                    hydrolysis of the C(=O)-N bond                   0.034
C#CC(C)CCC(N)=O + methane (C) = ethylacetylene (C#CCC) + CCCC(N)=O                                                             exchange of groups with methane                  0.227
C#CC(C)CCC(N)=O + methane (C) = isopropylacetylene (C#CC(C)C) + CCC(N)=O                                                       exchange of groups with methane                  0.181
C#CC(C)CCC(N)=O + hydrogen ([H][H]) = C=CC(C)CCC(N)=O                                                                          hydrogenation of the C#C bond to C=C             -1.726
C#CC(C)CCC(N)=O + chlorine (ClCl) = C#CC(CCl)CCC(N)=O + hydrogen chloride (Cl)                                                 chlorination of a saturated carbon               -1.198